# Computed geometry and vibrations (gas phase, Å, at the energy minimum)

## OCN1CC[C@H](C(F)F)NC1, C6H12F2N2O

Frequencies (harmonic, cm-1): 57, 91, 117, 163, 186, 238, 265, 312, 355, 364, 413, 451, 495, 528, 552, 626, 747, 804, 846, 874, 933, 991, 1004, 1034, 1049, 1094, 1108, 1138, 1155, 1172, 1176, 1194, 1219, 1227, 1276, 1302, 1316, 1343, 1359, 1377, 1391, 1399, 1420, 1420, 1429, 1452, 1487, 1505, 1507, 1520, 1534, 2920, 2944, 2983, 3033, 3042, 3059, 3080, 3115, 3118, 3132, 3505, 3823
Zero-point energy: 5.317 eV
Entropy at 298.15 K (vibrations below 60 cm^-1 counted as 60): 421.3 J/(mol K)
Rotational constants (GHz): 2.818, 0.531, 0.495

23
C6H12F2N2O
O 1.66 -1.63 2.68
C 0.37 -1.19 2.35
N 0.29 -0.77 0.97
C -1.10 -0.61 0.54
C -1.14 -0.24 -0.93
C -0.29 1.00 -1.16
C -0.18 1.39 -2.62
F 0.40 0.38 -3.33
F -1.42 1.59 -3.14
N 1.06 0.86 -0.63
C 1.03 0.47 0.76
H 1.89 -2.31 2.04
H -0.38 -1.98 2.50
H 0.15 -0.38 3.05
H -1.63 -1.55 0.71
H -1.61 0.17 1.13
H -0.75 -1.06 -1.53
H -2.17 -0.06 -1.24
H -0.75 1.85 -0.65
H 0.41 2.29 -2.77
H 1.54 0.14 -1.16
H 0.56 1.29 1.33
H 2.04 0.33 1.12

## OCN1CC[C@H](CCc2cccc3ncncc23)C1, C15H19N3O

Frequencies (harmonic, cm-1): 16, 33, 47, 56, 100, 113, 137, 166, 174, 186, 245, 268, 298, 328, 373, 400, 404, 432, 452, 469, 470, 508, 536, 576, 596, 645, 648, 688, 741, 773, 775, 805, 830, 847, 890, 906, 920, 927, 945, 957, 984, 1002, 1005, 1008, 1024, 1044, 1054, 1077, 1087, 1096, 1108, 1129, 1146, 1170, 1173, 1179, 1210, 1230, 1235, 1248, 1270, 1275, 1285, 1288, 1296, 1314, 1332, 1334, 1342, 1353, 1376, 1387, 1395, 1404, 1407, 1415, 1444, 1447, 1489, 1492, 1500, 1506, 1509, 1518, 1524, 1534, 1614, 1630, 1660, 2892, 2937, 2975, 3020, 3035, 3038, 3046, 3062, 3065, 3086, 3087, 3111, 3126, 3162, 3174, 3191, 3194, 3216, 3824
Zero-point energy: 8.832 eV
Entropy at 298.15 K (vibrations below 60 cm^-1 counted as 60): 545.6 J/(mol K)
Rotational constants (GHz): 0.794, 0.162, 0.143

38
C15H19N3O
O -1.33 4.95 -2.68
C -1.23 4.02 -1.63
N -0.19 3.06 -1.88
C -0.48 2.14 -2.98
C 0.59 1.06 -2.83
C 0.97 1.09 -1.32
C 0.80 -0.26 -0.63
C 1.13 -0.20 0.86
C 0.99 -1.53 1.54
C 2.10 -2.31 1.80
C 1.98 -3.59 2.40
C 0.75 -4.10 2.74
C -0.41 -3.33 2.48
N -1.62 -3.84 2.82
C -2.66 -3.09 2.57
N -2.68 -1.85 2.01
C -1.51 -1.36 1.68
C -0.29 -2.05 1.89
C 0.06 2.18 -0.75
H -0.45 5.32 -2.80
H -2.22 3.54 -1.57
H -1.02 4.50 -0.68
H -1.48 1.71 -2.86
H -0.45 2.66 -3.94
H 0.22 0.08 -3.13
H 1.46 1.29 -3.44
H 2.00 1.41 -1.22
H -0.22 -0.61 -0.77
H 1.45 -1.00 -1.11
H 0.50 0.54 1.35
H 2.16 0.15 0.98
H 3.08 -1.93 1.55
H 2.87 -4.16 2.59
H 0.64 -5.07 3.19
H -3.63 -3.49 2.83
H -1.51 -0.37 1.24
H 0.50 2.73 0.08
H -0.88 1.72 -0.39

## OCN1CC[C@]2(CS[C@H]3CC[C@@H]4CCC[C@@H]43)CC[C@H]12, C16H27NOS

Frequencies (harmonic, cm-1): 20, 26, 39, 63, 75, 88, 110, 125, 155, 182, 210, 234, 245, 256, 281, 333, 343, 363, 374, 383, 397, 462, 501, 505, 549, 585, 588, 623, 666, 689, 734, 777, 799, 807, 818, 836, 860, 867, 899, 901, 904, 925, 941, 948, 954, 968, 969, 975, 996, 999, 1020, 1023, 1040, 1052, 1063, 1072, 1083, 1090, 1099, 1116, 1129, 1154, 1159, 1170, 1175, 1199, 1209, 1223, 1226, 1231, 1243, 1251, 1256, 1260, 1273, 1278, 1283, 1287, 1294, 1300, 1309, 1311, 1324, 1330, 1340, 1341, 1346, 1353, 1361, 1368, 1374, 1381, 1390, 1447, 1474, 1479, 1486, 1491, 1491, 1497, 1497, 1506, 1512, 1524, 1535, 2947, 2993, 3010, 3016, 3028, 3035, 3036, 3038, 3038, 3041, 3052, 3059, 3062, 3069, 3072, 3076, 3089, 3090, 3094, 3095, 3099, 3105, 3108, 3109, 3111, 3130, 3819
Zero-point energy: 11.251 eV
Entropy at 298.15 K (vibrations below 60 cm^-1 counted as 60): 580.9 J/(mol K)
Rotational constants (GHz): 0.738, 0.150, 0.137

46
C16H27NOS
O 3.43 -2.44 -3.73
C 3.30 -1.06 -3.99
N 2.25 -0.49 -3.19
C 1.83 0.85 -3.59
C 0.87 1.24 -2.47
C 1.53 0.67 -1.21
C 0.56 0.21 -0.15
S -0.38 1.63 0.47
C -1.31 0.86 1.81
C -2.14 1.91 2.55
C -3.13 1.05 3.33
C -3.54 -0.05 2.33
C -3.76 -1.42 2.98
C -2.37 -2.05 2.97
C -1.84 -1.67 1.59
C -2.32 -0.22 1.38
C 2.75 1.48 -0.70
C 3.72 0.42 -1.28
C 2.51 -0.42 -1.76
H 2.54 -2.81 -3.79
H 4.28 -0.63 -3.78
H 3.05 -0.87 -5.04
H 2.67 1.55 -3.64
H 1.36 0.82 -4.57
H 0.71 2.32 -2.40
H -0.09 0.76 -2.63
H 1.10 -0.24 0.69
H -0.13 -0.53 -0.57
H -0.58 0.42 2.51
H -2.67 2.52 1.82
H -1.53 2.56 3.17
H -3.98 1.61 3.71
H -2.62 0.60 4.18
H -4.42 0.28 1.78
H -4.20 -1.34 3.98
H -4.44 -2.02 2.37
H -1.75 -1.60 3.75
H -2.38 -3.12 3.14
H -2.29 -2.32 0.84
H -0.76 -1.77 1.50
H -2.60 -0.04 0.34
H 2.84 2.48 -1.14
H 2.78 1.58 0.38
H 4.35 -0.08 -0.54
H 4.36 0.78 -2.08
H 2.44 -1.42 -1.31

## OCN1CC[C@H]2CS[C@H](CCc3cnnc4nnoc34)S[C@H]2CC1, C15H21N5O2S2

Frequencies (harmonic, cm-1): 12, 19, 32, 43, 59, 81, 106, 124, 139, 164, 193, 215, 217, 227, 232, 244, 266, 279, 297, 307, 313, 323, 344, 364, 384, 401, 410, 463, 484, 491, 502, 521, 564, 588, 589, 613, 622, 652, 661, 690, 744, 762, 776, 802, 818, 840, 876, 880, 881, 911, 927, 946, 955, 957, 959, 1002, 1020, 1027, 1042, 1066, 1077, 1084, 1097, 1107, 1116, 1125, 1138, 1167, 1175, 1188, 1198, 1207, 1212, 1228, 1230, 1245, 1266, 1282, 1287, 1291, 1314, 1322, 1323, 1330, 1342, 1356, 1361, 1374, 1379, 1386, 1387, 1391, 1398, 1408, 1426, 1455, 1462, 1476, 1480, 1487, 1491, 1492, 1499, 1511, 1533, 1548, 1628, 1637, 2914, 2946, 2988, 3028, 3031, 3033, 3037, 3044, 3045, 3049, 3050, 3059, 3071, 3080, 3093, 3093, 3096, 3105, 3115, 3194, 3820
Zero-point energy: 9.933 eV
Entropy at 298.15 K (vibrations below 60 cm^-1 counted as 60): 643.3 J/(mol K)
Rotational constants (GHz): 0.336, 0.108, 0.097

45
C15H21N5O2S2
O 1.03 1.54 -5.69
C 0.07 0.70 -5.09
N 0.37 0.48 -3.69
C 1.58 -0.34 -3.55
C 2.29 -0.10 -2.22
C 1.81 -0.90 -0.99
C 2.11 -0.04 0.24
S 1.88 -0.83 1.84
C 0.11 -1.17 1.68
C -0.43 -1.79 2.96
C -0.25 -0.88 4.19
C -0.89 0.46 3.99
C -0.18 1.63 3.73
N -0.69 2.85 3.49
N -2.01 3.03 3.50
C -2.73 1.95 3.75
N -4.12 1.89 3.81
N -4.52 0.77 4.04
O -3.26 -0.18 4.19
C -2.26 0.66 3.99
S -0.23 -2.30 0.32
C 0.34 -1.33 -1.11
C -0.61 -0.19 -1.49
C -0.79 -0.05 -3.00
H 1.07 2.33 -5.15
H -0.93 1.12 -5.15
H 0.09 -0.23 -5.68
H 1.36 -1.41 -3.71
H 2.25 -0.03 -4.34
H 2.19 0.97 -2.01
H 3.35 -0.30 -2.34
H 2.39 -1.82 -0.90
H 3.16 0.25 0.21
H 1.53 0.88 0.22
H -0.39 -0.22 1.48
H 0.08 -2.74 3.14
H -1.49 -2.00 2.82
H -0.70 -1.37 5.05
H 0.81 -0.74 4.41
H 0.90 1.59 3.70
H 0.28 -2.08 -1.89
H -1.60 -0.39 -1.07
H -0.28 0.77 -1.08
H -1.08 -1.04 -3.40
H -1.62 0.63 -3.19